A relaxed molecule, computed positions (Å). Atoms in no particular order

atom x y z
C1 0.728 1.911 -1.507
C2 -0.748 0.305 1.568
H3 0.026 2.624 -1.084
H4 2.979 -0.919 -0.365
H5 -2.102 -2.481 0.405
C6 -1.704 -0.854 1.803
C7 0.137 -0.229 0.450
H8 -1.167 -1.603 2.390
H9 -2.954 -0.994 0.031
H10 0.232 1.314 -2.271
C11 -0.843 -0.924 -0.508
C12 2.514 -0.242 -1.081
C13 -2.012 -1.396 0.395
H14 1.557 2.453 -1.961
H15 -2.591 -0.563 2.360
H16 1.976 -0.819 -1.833
P17 1.420 0.887 -0.198
H18 0.740 -1.004 0.944
H19 3.298 0.339 -1.567
H20 -0.368 -1.748 -1.037
Br21 -1.792 1.871 0.997
O22 2.083 1.642 0.885
H23 -0.196 0.650 2.434
H24 -1.209 -0.220 -1.254

Bonds of each atom but hydrogen, with their lengths:
C1: H3 1.086, H10 1.089, H14 1.090, P17 1.800
C2: C6 1.521, C7 1.523, Br21 1.967, H23 1.083
C6: C2 1.521, H8 1.093, C13 1.540, H15 1.087
C7: C2 1.523, C11 1.537, P17 1.820, H18 1.099
C11: C7 1.537, C13 1.551, H20 1.088, H24 1.089
C12: H4 1.090, H16 1.090, P17 1.803, H19 1.090
C13: H5 1.089, C6 1.540, H9 1.087, C11 1.551
P17: C1 1.800, C7 1.820, C12 1.803, O22 1.477
Br21: C2 1.967
O22: P17 1.477

Double bond: P17=O22

SMILES: CP(C)(=O)[C@@H]1CCC[C@@H]1Br

Atoms in the order of the SMILES: C12, P17, C1, O22, C7, C11, C13, C6, C2, Br21